Conformers (computed, gas phase, atoms numbered as in the SMILES, hydrogens last, machine-learned potential, ±0.1 kcal/mol)

CCO[C@@H]1CC[C@]2(C(=O)Oc3nc(S)n[nH]3)SC[C@@H](S)C[C@H]2C1

| conformer | shape | relative energy (kcal/mol) |
| --- | --- | --- |
| 1 | C1-C2-O3-C4 177°; C2-O3-C4-C5 -161°; C6-C7-C8-O9 151°; C7-C8-O10-C11 -175°; C8-O10-C11-N12 -180°; O3 on C4 axial; C8 on C7 axial; S17 on C7 equatorial; C21 on C22 equatorial; C6 on C7 equatorial; C8 on C7 axial; S20 on C19 equatorial; C23 on C22 equatorial; hydrogen bond N16-H···O9 2.08 Å | 0.00 |
| 2 | C1-C2-O3-C4 -176°; C2-O3-C4-C5 -76°; C6-C7-C8-O9 151°; C7-C8-O10-C11 -176°; C8-O10-C11-N12 -177°; O3 on C4 axial; C8 on C7 axial; S17 on C7 equatorial; C21 on C22 equatorial; C6 on C7 equatorial; C8 on C7 axial; S20 on C19 equatorial; C23 on C22 equatorial; hydrogen bond N16-H···O9 2.09 Å | 0.81 |
| 3 | C1-C2-O3-C4 85°; C2-O3-C4-C5 -153°; C6-C7-C8-O9 150°; C7-C8-O10-C11 -175°; C8-O10-C11-N12 -180°; O3 on C4 axial; C8 on C7 axial; S17 on C7 equatorial; C21 on C22 equatorial; C6 on C7 equatorial; C8 on C7 axial; S20 on C19 equatorial; C23 on C22 equatorial; hydrogen bond N16-H···O9 2.08 Å | 1.32 |
| 4 | C1-C2-O3-C4 -177°; C2-O3-C4-C5 -78°; C6-C7-C8-O9 -17°; C7-C8-O10-C11 176°; C8-O10-C11-N12 180°; O3 on C4 axial; C8 on C7 axial; S17 on C7 equatorial; C21 on C22 equatorial; C6 on C7 equatorial; C8 on C7 axial; S20 on C19 equatorial; C23 on C22 equatorial; hydrogen bond N16-H···O9 2.09 Å | 1.32 |
| 5 | C1-C2-O3-C4 -176°; C2-O3-C4-C5 -77°; C6-C7-C8-O9 148°; C7-C8-O10-C11 176°; C8-O10-C11-N12 -90°; O3 on C4 axial; C8 on C7 axial; S17 on C7 equatorial; C21 on C22 equatorial; C6 on C7 equatorial; C8 on C7 axial; S20 on C19 equatorial; C23 on C22 equatorial | 2.12 |

CC[C@@]12CCC[C@@H]1CC[C@@]2(CC1CCCCC1)C(N)=O

| conformer | shape | relative energy (kcal/mol) |
| --- | --- | --- |
| 1 | C1-C2-C3-C4 -169°; C9-C10-C11-C12 48°; C10-C11-C12-C13 -179°; C9-C10-C18-N19 -176°; C10-C18-N19-H50 -169°; C11 on C12 equatorial | 0.00 |
| 2 | C1-C2-C3-C4 61°; C9-C10-C11-C12 46°; C10-C11-C12-C13 61°; C9-C10-C18-N19 -160°; C10-C18-N19-H50 15°; C11 on C12 equatorial | 0.54 |
| 3 | C1-C2-C3-C4 -47°; C9-C10-C11-C12 46°; C10-C11-C12-C13 62°; C9-C10-C18-N19 -159°; C10-C18-N19-H50 -171°; C11 on C12 equatorial | 1.47 |
| 4 | C1-C2-C3-C4 -171°; C9-C10-C11-C12 80°; C10-C11-C12-C13 176°; C9-C10-C18-N19 177°; C10-C18-N19-H50 -173°; C11 on C12 equatorial | 2.69 |
| 5 | C1-C2-C3-C4 -172°; C9-C10-C11-C12 -53°; C10-C11-C12-C13 89°; C9-C10-C18-N19 178°; C10-C18-N19-H50 -11°; C11 on C12 equatorial | 4.32 |

CC[C@@]12CCC[C@H]1CC[C@@]2(CC1CCCCC1)C(N)=O

| conformer | shape | relative energy (kcal/mol) |
| --- | --- | --- |
| 1 | C1-C2-C3-C4 39°; C9-C10-C11-C12 65°; C10-C11-C12-C13 102°; C9-C10-C18-N19 -11°; C10-C18-N19-H50 -172°; C11 on C12 axial | 0.00 |
| 2 | C1-C2-C3-C4 36°; C9-C10-C11-C12 62°; C10-C11-C12-C13 97°; C9-C10-C18-N19 176°; C10-C18-N19-H50 -13°; C11 on C12 axial | 0.25 |
| 3 | C1-C2-C3-C4 -56°; C9-C10-C11-C12 48°; C10-C11-C12-C13 178°; C9-C10-C18-N19 -178°; C10-C18-N19-H50 -169°; C11 on C12 equatorial | 0.48 |
| 4 | C1-C2-C3-C4 44°; C9-C10-C11-C12 55°; C10-C11-C12-C13 32°; C9-C10-C18-N19 -171°; C10-C18-N19-H50 -168°; C11 on C12 equatorial | 2.21 |
| 5 | C1-C2-C3-C4 -159°; C9-C10-C11-C12 52°; C10-C11-C12-C13 64°; C9-C10-C18-N19 3°; C10-C18-N19-H50 -19°; C11 on C12 axial | 2.99 |